## Conformers of CC(=O)N[C@@]1(C#N)[C@@H](C)OC[C@H]1O, calculated (isolated molecules, atoms numbered as in the SMILES, hydrogens last, ±0.1 kcal/mol)

conformer,shape,energy above the lowest (kcal/mol)
1,C1-C2-N4-C5 174°; C2-N4-C5-C6 57°; C11-C12-O13-H25 169°; hydrogen bond O13-H···O3 2.04 Å,0.00
2,C1-C2-N4-C5 175°; C2-N4-C5-C6 -53°; C11-C12-O13-H25 35°,0.16
3,C1-C2-N4-C5 -170°; C2-N4-C5-C6 74°; C11-C12-O13-H25 -168°; hydrogen bond O13-H···O3 2.03 Å,1.12
4,C1-C2-N4-C5 167°; C2-N4-C5-C6 154°; C11-C12-O13-H25 51°; hydrogen bond O13-H···O3 1.83 Å,1.73
5,C1-C2-N4-C5 172°; C2-N4-C5-C6 -44°; C11-C12-O13-H25 -164°; hydrogen bond N4-H···O13 2.19 Å,1.75